# Computed geometry (isolated molecules, Å, at the energy minimum)

## O=Cc1c(SCC(F)(F)F)ccnc1CCO, C10H10F3NO2S

27
O=Cc1c(SCC(F)(F)F)ccnc1CCO
O -2.1148 0.8433 2.0475
C -1.5564 1.0622 0.9966
C -0.8192 0.0373 0.2088
C -0.6023 0.2313 -1.1585
S -1.3295 1.5997 -2.0336
C 0.1582 2.4333 -2.6188
C 0.7989 3.3163 -1.5736
F 1.8951 3.8969 -2.0740
F -0.0207 4.2853 -1.1668
F 1.1701 2.6222 -0.4929
C 0.1283 -0.7128 -1.8740
C 0.6348 -1.8001 -1.1895
N 0.4431 -2.0036 0.1170
C -0.2715 -1.1184 0.8177
C -0.4314 -1.4092 2.2875
C 0.4995 -2.4966 2.7990
O 0.1912 -3.7764 2.2857
H -1.5586 2.0690 0.5560
H -0.1392 3.0649 -3.4532
H 0.8970 1.7148 -2.9656
H 0.2739 -0.6142 -2.9401
H 1.2076 -2.5572 -1.7089
H -0.2726 -0.4917 2.8554
H -1.4667 -1.6953 2.4793
H 0.3938 -2.5654 3.8800
H 1.5381 -2.2304 2.5800
H 0.3533 -3.7054 1.3389

Rotational constants (GHz): 0.779, 0.232, 0.219

## CCCNS(=O)(=O)c1cccc(C(=O)O)c1, C10H13NO4S

29
CCCNS(=O)(=O)c1cccc(C(=O)O)c1
C -1.3000 -3.7913 0.4394
C 0.0583 -3.2360 0.8398
C 0.0403 -1.7194 0.8887
N 1.3594 -1.2101 1.2603
S 1.5235 0.3549 1.6871
O 0.5488 0.6136 2.6938
O 2.9181 0.5595 1.8999
C 1.0573 1.2948 0.2643
C 2.0272 1.6530 -0.6679
C 1.6520 2.3560 -1.8073
C 0.3198 2.6897 -2.0114
C -0.6431 2.3301 -1.0700
C -2.0522 2.7202 -1.3307
O -2.4231 3.3246 -2.3039
O -2.8922 2.3219 -0.3566
C -0.2780 1.6331 0.0795
H -1.2821 -4.8784 0.3996
H -2.0670 -3.4952 1.1546
H -1.5999 -3.4254 -0.5425
H 0.8182 -3.5653 0.1266
H 0.3550 -3.6151 1.8178
H -0.2849 -1.3179 -0.0781
H -0.6608 -1.3751 1.6474
H 2.1204 -1.5058 0.6636
H 3.0609 1.3978 -0.4828
H 2.3996 2.6478 -2.5302
H 0.0063 3.2355 -2.8891
H -3.7693 2.6279 -0.6187
H -1.0125 1.3746 0.8270

Rotational constants (GHz): 0.590, 0.316, 0.249

## CCc1ccc(-c2ccncc2)o1, C11H11NO

24
CCc1ccc(-c2ccncc2)o1
C 3.3785 0.3113 -1.3395
C 2.8687 -1.0494 -0.8687
C 1.7318 -0.9362 0.0784
C 1.5576 -1.2791 1.3818
C 0.2306 -0.8856 1.7329
C -0.3136 -0.3269 0.6163
C -1.6078 0.2643 0.3293
C -2.5946 0.3525 1.3135
C -3.8114 0.9349 0.9967
N -4.1151 1.4293 -0.2084
C -3.1659 1.3384 -1.1425
C -1.9148 0.7737 -0.9323
O 0.5972 -0.3538 -0.4013
H 2.5897 0.8608 -1.8497
H 4.2124 0.1921 -2.0287
H 3.7138 0.9097 -0.4939
H 3.6628 -1.6009 -0.3667
H 2.5594 -1.6451 -1.7298
H 2.2883 -1.7543 2.0119
H -0.2523 -1.0016 2.6869
H -2.4199 -0.0216 2.3121
H -4.5854 1.0126 1.7494
H -3.4185 1.7414 -2.1148
H -1.1916 0.7333 -1.7327

Rotational constants (GHz): 2.066, 0.432, 0.367

## O=C(COC(F)(F)F)Cc1ccccc1, C10H9F3O2

24
O=C(COC(F)(F)F)Cc1ccccc1
O -1.7079 2.5280 0.9300
C -1.0066 1.8682 0.1999
C -1.6654 1.0519 -0.8981
O -0.7236 0.8540 -1.9584
C -1.0971 -0.0332 -2.8906
F -0.1386 -0.1052 -3.7956
F -2.2327 0.3171 -3.5013
F -1.2925 -1.2543 -2.3853
C 0.4859 1.7304 0.3892
C 0.8024 0.3273 0.8552
C 1.4367 -0.5888 0.0197
C 1.6957 -1.8829 0.4601
C 1.3176 -2.2735 1.7392
C 0.6796 -1.3649 2.5781
C 0.4218 -0.0727 2.1371
H -2.5428 1.5834 -1.2578
H -1.9605 0.0893 -0.4767
H 0.7818 2.4664 1.1337
H 0.9976 1.9361 -0.5493
H 1.7275 -0.2887 -0.9781
H 2.1923 -2.5831 -0.1965
H 1.5200 -3.2780 2.0820
H 0.3845 -1.6616 3.5745
H -0.0756 0.6344 2.7891

Rotational constants (GHz): 0.860, 0.424, 0.325

## OCCC[C@H](Cl)c1ccc(Cl)cc1, C10H12Cl2O

25
OCCC[C@H](Cl)c1ccc(Cl)cc1
O 0.1729 -2.4012 2.4706
C -0.8074 -1.4627 2.8975
C -1.7972 -1.1032 1.8027
C -1.1380 -0.6721 0.4975
C -0.1042 0.4352 0.6370
Cl -0.8543 1.8837 1.4153
C 0.5045 0.8157 -0.6821
C 1.8356 0.5058 -0.9417
C 2.4108 0.7986 -2.1746
C 1.6372 1.4102 -3.1484
Cl 2.3386 1.7847 -4.6865
C 0.3061 1.7334 -2.9106
C -0.2531 1.4331 -1.6775
H -0.2656 -3.2369 2.3008
H -1.3425 -1.8336 3.7748
H -0.2495 -0.5817 3.2101
H -2.4401 -1.9629 1.5968
H -2.4437 -0.3074 2.1759
H -0.6134 -1.5191 0.0510
H -1.9014 -0.3542 -0.2145
H 0.6843 0.1276 1.3195
H 2.4341 0.0304 -0.1754
H 3.4450 0.5623 -2.3757
H -0.2757 2.2157 -3.6819
H -1.2829 1.6986 -1.4807

Rotational constants (GHz): 1.346, 0.257, 0.235

## c1ncnc(Cc2[nH]nnc2Sc2cnc3c(n2)CCCC3)n1, C14H14N8S

37
c1ncnc(Cc2[nH]nnc2Sc2cnc3c(n2)CCCC3)n1
C 0.8718 -2.2162 -0.3412
N 1.8257 -1.5245 -0.9610
C 1.4029 -0.8688 -2.0408
N 0.1558 -0.8440 -2.5010
C -0.7130 -1.5619 -1.7843
C -2.1513 -1.5318 -2.2250
C -2.7131 -0.1588 -2.1051
N -2.7118 0.7736 -3.0744
N -3.2596 1.9311 -2.6569
N -3.6072 1.7668 -1.4171
C -3.2849 0.4963 -1.0384
S -3.5131 -0.1320 0.5664
C -1.8422 -0.0399 1.1590
C -1.4857 -0.8243 2.2609
N -0.2575 -0.7975 2.7556
C 0.6325 0.0148 2.1651
C 0.2722 0.7908 1.0605
N -0.9705 0.7526 0.5595
C 1.2403 1.7278 0.3917
C 2.6885 1.4630 0.7860
C 2.7994 1.2760 2.2942
C 2.0280 0.0342 2.7234
N -0.4078 -2.2830 -0.7059
H 1.1575 -2.7734 0.5418
H 2.1416 -0.3014 -2.5922
H -2.2112 -1.8742 -3.2585
H -2.7208 -2.2074 -1.5913
H -2.3246 0.7143 -4.0002
H -2.2025 -1.4869 2.7291
H 1.0915 1.6607 -0.6871
H 0.9572 2.7465 0.6714
H 3.0453 0.5574 0.2894
H 3.3160 2.2885 0.4498
H 3.8422 1.1853 2.5969
H 2.3919 2.1549 2.8012
H 1.9640 -0.0493 3.8078
H 2.5527 -0.8593 2.3705

Rotational constants (GHz): 0.404, 0.225, 0.197